Computed positions (Å), relaxed positions (Å), forces (eV/Å, ±0.009) and work on the way back, half of force times distance (eV), distorted molecules. Atoms in the order of the SMILES, hydrogens last

NCC(CN)Oc1ccccc1

{"atoms": ["N", "C", "C", "C", "N", "O", "C", "C", "C", "C", "C", "C", "H", "H", "H", "H", "H", "H", "H", "H", "H", "H", "H", "H", "H", "H"],
 "positions": [[1.09, 0.82, -2.47], [-0.37, 0.9, -2.42], [-0.85, 0.15, -1.16], [-2.33, 0.17, -1.0], [-2.92, -0.41, 0.11], [-0.39, 0.83, -0.01], [0.45, 0.24, 0.8], [1.4, -0.81, 0.46], [2.17, -1.47, 1.33], [2.19, -1.06, 2.77], [1.18, -0.1, 3.06], [0.39, 0.5, 2.1], [1.4, 1.18, -3.38], [1.5, 1.34, -1.71], [-0.75, 0.41, -3.26], [-0.74, 1.9, -2.42], [-0.45, -0.9, -1.19], [-2.8, -0.26, -1.89], [-2.74, 1.23, -1.07], [-2.7, -1.41, 0.13], [-2.54, -0.03, 0.92], [1.46, -1.03, -0.63], [2.9, -2.09, 1.04], [2.71, -1.6, 3.42], [1.12, 0.18, 4.23], [-0.4, 1.29, 2.38]],
 "relaxed_positions": [[1.09, 0.79, -2.5], [-0.37, 0.87, -2.43], [-0.87, 0.18, -1.18], [-2.38, 0.21, -1.07], [-2.93, -0.45, 0.11], [-0.34, 0.86, -0.03], [0.47, 0.17, 0.83], [1.4, -0.78, 0.42], [2.2, -1.4, 1.37], [2.11, -1.07, 2.72], [1.19, -0.1, 3.11], [0.37, 0.52, 2.18], [1.42, 1.21, -3.36], [1.49, 1.33, -1.75], [-0.79, 0.36, -3.3], [-0.75, 1.9, -2.43], [-0.52, -0.86, -1.18], [-2.81, -0.26, -1.96], [-2.71, 1.25, -1.07], [-2.68, -1.43, 0.11], [-2.51, -0.04, 0.94], [1.51, -1.02, -0.63], [2.92, -2.14, 1.05], [2.74, -1.55, 3.45], [1.1, 0.18, 4.15], [-0.35, 1.27, 2.47]],
 "forces": [[-0.45, -0.3, -1.06], [0.96, -0.76, 1.93], [0.61, -0.39, -0.63], [-1.44, 2.33, -3.15], [-1.04, -2.52, 0.36], [-0.45, 1.22, -1.2], [2.76, -3.69, -0.25], [-1.88, 1.47, -3.28], [-0.75, 2.96, 4.93], [-4.4, 1.96, -5.68], [2.16, -0.79, 3.83], [-2.15, 2.85, 3.01], [0.16, -0.02, 0.78], [0.3, 0.43, 0.08], [-0.65, -0.8, -1.37], [-0.43, 0.95, 0.15], [-0.45, 0.95, 0.08], [0.19, -0.33, -0.22], [0.91, -0.82, 0.23], [-0.21, 0.32, 0.2], [0.71, 0.78, 1.97], [0.18, -0.04, 0.87], [2.25, -2.51, -1.29], [2.05, -1.63, 2.75], [-0.24, -0.37, -2.96], [1.31, -1.27, -0.09]],
 "work": [[0.02], [0.0], [-0.01], [0.19], [0.06], [0.02], [0.15], [0.09], [0.19], [0.31], [0.11], [0.17], [0.01], [-0.01], [0.06], [0.0], [0.04], [0.01], [0.01], [-0.01], [0.03], [0.0], [0.08], [0.03], [0.12], [0.04]]}

Sum of the work: 1.71 eV. Energy above the relaxed shape: 1.71 eV

C/C(=C\Cl)Cc1ccccc1

{"atoms": ["C", "C", "C", "Cl", "C", "C", "C", "C", "C", "C", "C", "H", "H", "H", "H", "H", "H", "H", "H", "H", "H", "H"],
 "positions": [[-2.2, 0.63, -0.76], [-1.42, -0.84, -0.92], [-1.48, -1.42, -2.21], [-2.32, -1.02, -3.56], [-0.77, -1.31, 0.2], [0.45, -0.33, 0.53], [1.47, -0.18, -0.37], [2.5, 0.65, 0.15], [2.39, 1.34, 1.22], [1.56, 1.18, 2.19], [0.45, 0.23, 1.75], [-2.94, 0.46, 0.02], [-1.39, 1.38, -0.58], [-2.74, 0.7, -1.79], [-0.94, -2.41, -2.23], [-0.39, -2.19, 0.02], [-1.38, -1.31, 1.19], [1.39, -0.67, -1.36], [3.24, 1.16, -0.76], [3.27, 2.13, 1.37], [1.59, 1.57, 3.03], [-0.23, 0.25, 2.44]],
 "relaxed_positions": [[-2.22, 0.54, -0.78], [-1.5, -0.76, -0.97], [-1.5, -1.47, -2.1], [-2.35, -1.02, -3.54], [-0.7, -1.27, 0.2], [0.43, -0.34, 0.57], [1.44, -0.07, -0.35], [2.48, 0.79, -0.02], [2.52, 1.4, 1.24], [1.52, 1.14, 2.16], [0.48, 0.27, 1.82], [-2.95, 0.44, 0.02], [-1.51, 1.32, -0.49], [-2.73, 0.85, -1.69], [-0.97, -2.41, -2.2], [-0.3, -2.26, -0.03], [-1.37, -1.38, 1.06], [1.41, -0.53, -1.32], [3.27, 0.99, -0.74], [3.33, 2.07, 1.49], [1.54, 1.61, 3.13], [-0.31, 0.07, 2.54]],
 "forces": [[1.25, -2.83, -2.16], [-4.8, 3.97, -6.14], [2.6, -1.64, 5.87], [-0.98, 0.83, -1.6], [0.59, 4.56, 4.87], [-2.81, -2.92, -0.57], [1.55, 0.63, 0.64], [1.2, -1.67, -11.39], [6.74, 6.4, 3.23], [-6.21, -7.11, -6.24], [6.32, 4.01, 0.36], [0.16, 0.55, 0.19], [-1.28, -0.5, -0.1], [0.9, 0.6, 1.88], [-0.6, 0.85, -0.53], [2.2, -5.3, -0.55], [0.63, -0.2, -1.9], [0.5, 0.54, 0.61], [-1.65, -1.94, 2.83], [-1.77, -1.55, -0.2], [-0.01, 3.7, 7.52], [-4.53, -0.97, 3.4]],
 "work": [[0.14], [0.5], [0.34], [0.0], [0.11], [0.03], [0.02], [0.84], [0.66], [0.36], [0.19], [-0.01], [0.09], [0.14], [0.0], [0.3], [0.13], [0.06], [0.17], [-0.02], [0.45], [0.44]]}

Sum of the work: 4.94 eV. Energy above the relaxed shape: 4.98 eV

O/N=C(\CCl)c1ccco1

{"atoms": ["O", "N", "C", "C", "Cl", "C", "C", "C", "C", "O", "H", "H", "H", "H", "H", "H"],
 "positions": [[1.9, 2.45, 0.54], [0.91, 1.53, 0.93], [0.63, 0.86, -0.11], [1.23, 0.82, -1.42], [2.6, -0.38, -1.54], [-0.31, -0.22, 0.2], [-0.93, -0.71, 1.32], [-1.84, -1.74, 1.08], [-1.72, -1.87, -0.3], [-0.84, -1.0, -0.79], [1.99, 2.97, 1.22], [0.57, 0.48, -2.25], [1.6, 1.76, -1.69], [-0.78, -0.26, 2.35], [-2.53, -2.32, 1.68], [-2.26, -2.44, -1.09]],
 "relaxed_positions": [[1.89, 2.48, 0.49], [0.89, 1.59, 0.86], [0.6, 0.78, -0.09], [1.22, 0.81, -1.45], [2.55, -0.38, -1.54], [-0.39, -0.25, 0.21], [-0.96, -0.68, 1.37], [-1.86, -1.73, 1.0], [-1.76, -1.85, -0.35], [-0.86, -0.96, -0.85], [1.99, 3.02, 1.28], [0.5, 0.52, -2.21], [1.64, 1.78, -1.66], [-0.76, -0.3, 2.35], [-2.49, -2.31, 1.65], [-2.22, -2.5, -1.07]],
 "forces": [[-0.6, -3.94, -4.96], [1.12, 1.68, -0.77], [-1.89, -3.24, 1.33], [0.36, -0.68, -2.5], [-0.41, 0.52, 0.37], [-1.88, -1.75, 0.54], [1.05, 2.4, 4.27], [-0.24, -0.6, -2.77], [-1.17, -0.84, 0.1], [0.83, 0.73, -1.83], [0.74, 4.22, 5.69], [0.14, 0.28, 1.18], [0.75, 0.98, -0.27], [-0.02, -0.65, -1.52], [0.57, 0.49, 0.08], [0.64, 0.4, 1.06]],
 "work": [[0.07], [0.07], [0.17], [0.04], [0.01], [0.1], [0.13], [0.11], [0.01], [0.06], [0.28], [0.02], [0.02], [0.01], [0.01], [0.01]]}

Sum of the work: 1.13 eV. Energy above the relaxed shape: 1.08 eV

Nc1ccc(-c2cc(C=O)n[nH]2)cc1

{"atoms": ["N", "C", "C", "C", "C", "C", "C", "C", "C", "O", "N", "N", "C", "C", "H", "H", "H", "H", "H", "H", "H", "H", "H"],
 "positions": [[-3.86, 1.32, 1.86], [-2.69, 0.84, 1.42], [-1.4, 1.03, 2.02], [-0.14, 0.74, 1.34], [-0.09, 0.11, 0.21], [0.97, -0.24, -0.46], [1.46, -1.13, -1.38], [2.82, -1.09, -1.6], [3.64, -1.93, -2.43], [3.37, -2.85, -3.04], [3.31, -0.03, -0.9], [2.35, 0.55, -0.17], [-1.31, 0.02, -0.5], [-2.47, 0.33, -0.22], [-4.69, 0.85, 1.54], [-3.87, 1.35, 2.78], [-1.46, 1.57, 3.06], [0.71, 0.94, 1.98], [0.82, -1.97, -1.77], [4.75, -1.64, -2.3], [2.4, 1.32, 0.43], [-1.31, -0.42, -1.55], [-3.5, 0.1, -0.43]],
 "relaxed_positions": [[-3.82, 1.33, 1.85], [-2.61, 0.92, 1.31], [-1.41, 1.14, 1.99], [-0.2, 0.77, 1.42], [-0.15, 0.18, 0.15], [1.12, -0.21, -0.46], [1.45, -1.23, -1.32], [2.84, -1.08, -1.54], [3.74, -1.89, -2.36], [3.38, -2.85, -3.01], [3.33, -0.04, -0.87], [2.28, 0.46, -0.22], [-1.35, -0.04, -0.52], [-2.57, 0.32, 0.04], [-4.63, 0.84, 1.51], [-3.83, 1.41, 2.85], [-1.43, 1.59, 2.97], [0.71, 0.92, 1.98], [0.81, -2.0, -1.71], [4.79, -1.55, -2.36], [2.39, 1.3, 0.32], [-1.33, -0.48, -1.51], [-3.48, 0.15, -0.5]],
 "forces": [[-1.13, -0.41, -3.62], [6.04, -0.59, -4.6], [-2.6, 1.18, 0.96], [-1.47, 1.72, 5.76], [-5.01, 0.67, -0.91], [10.71, 0.52, -2.43], [-4.1, -2.66, -0.15], [-0.56, 2.9, 1.53], [4.73, 5.28, 4.01], [-2.56, -5.33, -3.74], [1.13, 0.38, 0.43], [-3.58, -4.98, -3.06], [5.33, -3.75, -5.85], [-9.69, 3.2, 9.32], [-0.08, -0.03, -0.37], [-0.27, 0.64, 5.13], [0.71, -1.19, -2.04], [0.2, -0.11, -0.35], [0.76, 1.14, 0.29], [-0.92, 0.06, -0.26], [0.87, 1.13, 0.57], [0.83, 0.29, 1.12], [0.67, -0.04, -1.73]],
 "work": [[-0.01], [0.47], [0.06], [0.3], [0.2], [0.81], [0.15], [0.05], [0.48], [-0.07], [0.02], [0.43], [0.06], [1.68], [0.0], [0.19], [0.09], [0.0], [-0.01], [-0.01], [-0.05], [0.01], [0.07]]}

Sum of the work: 4.94 eV. Energy above the relaxed shape: 5.30 eV